Proton affinities of FC(F)(F)c1ccc(N=CC=CBr)cc1, computed (isolated molecules, 298.15 K, ±0.6 kcal/mol)

ion formed,atom,proton affinity (kcal/mol)
FC(F)(F)c1ccc([NH+]=CC=CBr)cc1,N,217.1